Calculated geometry and vibrations of NCc1cccc(OCCO)c1, C9H13NO2 (isolated molecules, Å, at the energy minimum)

Harmonic vibrations (cm^-1): 44, 51, 66, 116, 144, 177, 244, 258, 275, 301, 394, 410, 448, 456, 496, 542, 613, 621, 705, 741, 794, 853, 875, 896, 902, 927, 966, 987, 1014, 1023, 1066, 1080, 1109, 1115, 1140, 1177, 1177, 1201, 1241, 1273, 1288, 1298, 1338, 1354, 1387, 1409, 1428, 1446, 1481, 1507, 1510, 1515, 1530, 1646, 1650, 1660, 2999, 3021, 3026, 3055, 3078, 3112, 3178, 3194, 3209, 3224, 3503, 3592, 3825
Zero-point energy: 558.5 kJ/mol
Entropy at 298.15 K (vibrations below 60 cm^-1 counted as 60): 454.8 J/(mol K)
Rotational constants (GHz): 1.566, 0.496, 0.391

25
NCc1cccc(OCCO)c1
C -1.89 -1.01 0.98
H -3.61 -2.11 1.61
C 0.36 -0.07 -0.39
H 2.73 -1.93 -1.22
H 1.42 -0.15 -3.12
N 2.08 -1.74 -1.97
H -1.19 -1.85 1.09
H 3.03 0.13 -2.47
C 2.05 -0.30 -2.24
C -3.08 -1.19 1.88
H -0.14 2.41 1.86
O -1.27 0.20 1.39
H -2.75 -1.27 2.92
C 1.46 0.46 -1.08
H -3.51 0.68 1.84
O -4.01 -0.13 1.72
H -0.01 -1.04 -0.69
C 1.40 2.40 0.35
C 0.31 1.88 1.03
H 2.83 2.10 -1.23
C -0.21 0.64 0.66
H 1.80 3.36 0.64
C 1.97 1.69 -0.71
H 2.42 -2.24 -2.78
H -2.20 -0.94 -0.06